# Electron affinities of radicals, calculated (isolated molecules, 298.15 K, machine-learned potential, ±0.5 kcal/mol)

radical,anion,electron affinity (kcal/mol)
COC1CCCC(C[O])N1,COC1CCCC(C[O-])N1,50.1
COC1CCCC(CO)[N]1,COC1CCCC(CO)[N-]1,37.8
CN(C)C([N]C(=O)c1ccccc1)C1CC1,CN(C)C([N-]C(=O)c1ccccc1)C1CC1,71.3